Computed proton affinities (gas phase, 298.15 K, machine-learned potential, ±0.6 kcal/mol)

COC(=O)COC(=O)c1cccc(N)c1:

| ion formed | atom | proton affinity (kcal/mol) |
| --- | --- | --- |
| COC(=O)COC(=[OH+])c1cccc(N)c1 | O | 211.8 |
| COC(=O)COC(=O)c1cccc([NH3+])c1 | N | 209.9 |
| COC(=O)C[OH+]C(=O)c1cccc(N)c1 | O | 193.7 |

COC(=O)COC(=O)c1cccc(OC)c1:

| ion formed | atom | proton affinity (kcal/mol) |
| --- | --- | --- |
| COC(=O)COC(=[OH+])c1cccc(OC)c1 | O | 210.9 |
| COC(=O)C[OH+]C(=O)c1cccc(OC)c1 | O | 192.2 |
| COC(=O)COC(=O)c1cccc([OH+]C)c1 | O | 187.0 |

COC(=O)COC(=O)c1cccc(S)c1:

| ion formed | atom | proton affinity (kcal/mol) |
| --- | --- | --- |
| COC(=O)COC(=[OH+])c1cccc(S)c1 | O | 208.5 |
| COC(=O)C[OH+]C(=O)c1cccc(S)c1 | O | 189.5 |
| COC(=O)COC(=O)c1cccc([SH2+])c1 | S | 188.9 |